# Calculated reaction thermochemistry (isolated molecules, 298.15 K, machine-learned potential, ±0.6 kcal/mol)

| reaction | reaction enthalpy (kcal/mol) |
| --- | --- |
| CC(=O)NN1CCC(Br)C1 + Cl -> CC(=O)NN1CCC(Cl)C1 + Br | 1.9 |